Electron affinities of radicals (calculated, isolated molecules, 298.15 K, ±2 kJ/mol)

radical,anion,electron affinity (kJ/mol)
C#Cc1cc(NC([CH2])=O)ccn1,C#Cc1cc(NC([CH2-])=O)ccn1,224
C#Cc1cc([NH])ccn1,C#Cc1cc([NH-])ccn1,240
C#Cc1cc([O])ccn1,C#Cc1cc([O-])ccn1,310
[C]#Cc1cc(N)ccn1,[C-]#Cc1cc(N)ccn1,314
C#Cc1cc([N]C(C)=O)ccn1,C#Cc1cc([N-]C(C)=O)ccn1,321
[C]#Cc1cc(OC)ccn1,[C-]#Cc1cc(OC)ccn1,325
[C]#Cc1cc(O)ccn1,[C-]#Cc1cc(O)ccn1,330
[C]#Cc1cc(NC(C)=O)ccn1,[C-]#Cc1cc(NC(C)=O)ccn1,332
[C]#Cc1cc(C#C)ccn1,[C-]#Cc1cc(C#C)ccn1,340
[C]#Cc1ccnc(C(C)(C)C)c1,[C-]#Cc1ccnc(C(C)(C)C)c1,342
[C]#Cc1ccnc(C#C)c1,[C-]#Cc1ccnc(C#C)c1,362
[C]#Cc1ccnc(C(=O)OC)c1,[C-]#Cc1ccnc(C(=O)OC)c1,362
[C]#Cc1cc([N+](=O)[O-])ccn1,[C-]#Cc1cc([N+](=O)[O-])ccn1,372